Distorted molecules: calculated positions (Å), displacements from the relaxed shape (Å), forces (meV/Å, ±9) and work on the way back, half of force times distance (meV); atoms in the order of the SMILES, hydrogens last

## COC(=O)CC(=O)NCCC#N

atom x y z dx dy dz Fx Fy Fz work
C1 -3.782 -0.852 -1.538 -0.005 0.002 0.013 -787 616 -799 3
O2 -2.404 -0.845 -1.923 -0.010 -0.004 0.010 556 -38 -268 4
C3 -1.525 -0.666 -0.896 0.017 -0.019 0.030 -440 -373 -4723 71
O4 -1.934 -0.497 0.171 -0.039 -0.022 -0.047 -756 688 4948 109
C5 -0.130 -0.708 -1.402 -0.016 0.005 -0.001 863 377 -162 6
C6 0.880 0.245 -0.765 -0.001 0.006 -0.015 614 420 -235 -3
O7 1.893 0.609 -1.368 0.015 0.021 -0.008 -863 -445 320 12
N8 0.623 0.640 0.497 0.000 0.017 -0.019 -1264 -625 849 13
C9 1.540 1.472 1.223 -0.006 -0.014 0.010 127 733 -521 8
C10 2.795 0.737 1.670 -0.014 -0.006 0.010 565 518 -26 6
C11 2.486 -0.359 2.562 -0.002 -0.013 -0.018 131 690 -152 3
N12 2.174 -1.186 3.292 -0.020 0.014 -0.012 -276 -912 673 8
H13 -4.080 0.135 -1.085 -0.032 0.042 0.008 344 -1065 -409 30
H14 -4.343 -1.006 -2.512 -0.016 0.006 -0.042 651 111 1373 34
H15 -3.958 -1.665 -0.827 0.004 -0.006 0.019 -140 233 -182 3
H16 -0.090 -0.545 -2.478 -0.027 0.015 -0.005 -110 -82 159 0
H17 0.249 -1.701 -1.201 0.010 0.025 -0.002 125 -393 -31 4
H18 -0.230 0.300 0.977 -0.007 0.007 0.023 892 261 -711 10
H19 1.859 2.275 0.541 0.010 -0.018 -0.008 -63 -165 328 0
H20 1.018 1.914 2.071 -0.015 0.006 -0.002 41 -87 -64 1
H21 3.475 1.468 2.164 -0.018 0.036 0.011 -352 -651 -301 10
H22 3.284 0.317 0.793 -0.027 -0.018 0.009 142 189 -66 4

Sum of the work: 335 meV. Energy above the relaxed shape: 332 meV

## C=C[C@H](N/C=C\C(N)=O)c1ccc(OC)cc1

atom x y z dx dy dz Fx Fy Fz work
C1 1.927 2.217 -1.362 0.014 0.011 -0.013 -835 2336 -512 -10
C2 1.102 2.302 -0.324 -0.042 0.058 -0.059 2784 -7580 178 284
C3 0.843 1.036 0.709 -0.033 -0.034 0.064 -382 992 -3933 136
N4 1.593 -0.103 0.239 -0.012 0.018 -0.022 1970 -825 -87 18
C5 2.957 -0.234 0.579 0.063 0.074 -0.024 -2593 -962 -1053 105
C6 3.807 -1.166 0.045 0.068 0.057 -0.012 -2447 476 -822 65
C7 3.358 -2.041 -1.031 0.028 0.021 0.024 -2321 -1006 -1878 66
N8 4.245 -2.945 -1.537 -0.035 -0.031 0.014 -747 808 -437 3
O9 2.211 -2.079 -1.577 -0.003 -0.071 -0.002 1421 1131 1375 44
C10 -0.649 0.691 0.723 -0.047 -0.069 -0.011 3175 1572 285 130
C11 -1.215 0.413 1.899 -0.028 -0.026 -0.061 -282 -386 3653 102
C12 -2.562 0.115 2.018 -0.035 0.008 -0.030 1146 -52 -1775 -6
C13 -3.354 0.007 0.900 -0.039 -0.075 0.005 3828 2733 -3076 185
O14 -4.614 -0.188 1.025 0.003 0.070 -0.055 -1091 -1000 3332 128
C15 -5.377 -0.267 -0.051 0.055 0.054 0.024 -3476 -2062 -2393 180
C16 -2.758 0.446 -0.382 -0.009 0.050 -0.046 548 -1049 4337 128
C17 -1.416 0.814 -0.374 -0.018 0.078 0.030 -2971 -1659 191 35
H18 2.055 3.136 -1.981 0.000 0.049 -0.023 42 -882 516 28
H19 2.407 1.347 -1.702 -0.011 0.049 -0.050 469 -1064 -145 25
H20 0.710 3.101 0.012 0.067 -0.064 -0.005 -2861 5878 1847 289
H21 1.192 1.315 1.668 -0.025 -0.025 0.018 267 300 1066 -3
H22 1.269 -0.622 -0.612 -0.020 0.052 -0.082 621 461 1095 39
H23 3.214 0.389 1.409 -0.036 0.055 0.009 463 317 281 -2
H24 4.759 -1.284 0.423 0.019 0.018 -0.029 1793 -76 680 -6
H25 3.937 -3.599 -2.242 -0.027 0.002 -0.032 -31 232 454 7
H26 4.990 -3.134 -0.957 -0.106 -0.010 0.051 1961 -822 829 79
H27 -0.599 0.486 2.846 -0.017 0.041 -0.012 -788 -276 -1214 -8
H28 -2.956 -0.081 2.930 0.029 0.058 -0.064 -1240 -536 2659 119
H29 -5.095 -1.073 -0.772 -0.042 -0.014 0.012 292 631 350 8
H30 -5.476 0.668 -0.565 0.023 0.017 0.000 -38 600 -428 -5
H31 -6.391 -0.614 0.296 0.024 0.007 0.027 845 668 -322 -8
H32 -3.293 0.324 -1.246 0.044 -0.061 -0.006 -1126 120 -2029 22
H33 -1.016 0.971 -1.281 -0.049 -0.018 0.082 1603 984 -3029 172

Sum of the work: 2348 meV. Energy above the relaxed shape: 2328 meV

## CC(=O)O[C@H](C[C@@H]1CO1)c1ccc([N+](=O)[O-])cc1

atom x y z dx dy dz Fx Fy Fz work
C1 -1.044 -3.580 -0.603 0.113 0.009 -0.038 -5071 -544 250 294
C2 -1.370 -2.117 -0.529 -0.038 -0.014 -0.043 813 3435 1359 69
O3 -2.335 -1.462 -0.120 -0.019 0.068 -0.015 1486 -2461 -1033 90
O4 -0.217 -1.404 -0.885 -0.007 0.058 0.007 -582 -3350 272 94
C5 -0.252 -0.018 -0.779 0.012 0.006 0.026 -1358 -375 -1384 27
C6 0.826 0.386 -1.714 -0.015 -0.107 -0.002 1125 5069 -1098 279
C7 0.592 0.136 -3.194 -0.001 0.008 -0.049 -965 -5032 4345 126
C8 0.849 0.930 -4.254 -0.021 -0.137 -0.026 300 8430 3651 628
O9 -0.505 0.838 -3.740 -0.035 -0.011 0.037 -130 -694 -705 7
C10 -0.114 0.404 0.636 -0.023 -0.019 0.014 -1043 1818 1174 -3
C11 -1.062 1.387 1.235 -0.081 0.049 0.055 5726 -3703 404 312
C12 -0.823 1.863 2.468 -0.015 0.076 -0.015 2624 -2612 -138 118
C13 0.295 1.290 3.155 0.033 -0.007 -0.056 -4343 4233 1775 136
N14 0.499 1.736 4.549 0.046 -0.027 -0.043 -3163 2267 -115 101
O15 -0.327 2.547 5.079 0.028 -0.016 0.042 1149 -1415 -1497 4
O16 1.430 1.307 5.123 0.019 -0.015 -0.087 2543 -1154 1583 36
C17 1.086 0.415 2.642 -0.073 0.037 -0.047 6133 -3688 2415 349
C18 0.948 -0.063 1.386 -0.027 -0.008 0.002 -226 -925 -2648 -4
H19 -2.150 -4.032 -0.414 -0.038 0.040 -0.016 2634 490 -569 36
H20 -0.431 -3.960 0.190 0.018 -0.056 -0.011 581 216 149 2
H21 -0.742 -3.821 -1.609 0.007 0.050 -0.077 385 -231 -45 3
H22 -1.202 0.223 -1.261 0.031 -0.085 -0.085 -115 896 559 64
H23 1.808 0.069 -1.419 0.007 -0.020 -0.037 407 -424 277 -1
H24 0.863 1.577 -1.673 -0.018 -0.002 -0.056 80 -2130 176 4
H25 0.648 -0.953 -3.386 0.053 -0.022 -0.011 -552 428 -129 19
H26 1.017 0.688 -5.168 -0.066 -0.006 0.054 925 -2018 -5514 173
H27 1.212 2.018 -3.973 -0.065 -0.024 0.014 -248 -2178 -845 -28
H28 -1.752 1.653 0.610 0.070 -0.033 0.012 -4260 1832 -3011 197
H29 -1.423 2.520 2.927 0.065 0.029 -0.009 -1945 2320 1627 37
H30 1.998 0.037 3.338 0.023 0.014 0.041 -2313 910 -1775 57
H31 1.662 -0.786 0.940 0.004 -0.009 -0.019 -595 589 492 9

Sum of the work: 3232 meV. Energy above the relaxed shape: 3237 meV